# Conformers, computed (isolated molecules, atoms numbered as in the SMILES, hydrogens last, ±0.1 kcal/mol)

## C[Si](C)(C)CCc1nn[nH]n1

conformer	shape	relative energy (kcal/mol)
1	C1-Si2-C5-C6 166°; Si2-C5-C6-C7 59°; C5-C6-C7-N8 -110°	0.00
2	C1-Si2-C5-C6 169°; Si2-C5-C6-C7 62°; C5-C6-C7-N8 60°	0.03
3	C1-Si2-C5-C6 59°; Si2-C5-C6-C7 179°; C5-C6-C7-N8 -85°	0.51

## c1cc(Cc2cnno2)c2nccnc2c1

conformer	shape	relative energy (kcal/mol)
1	C2-C3-C4-C5 -101°; C3-C4-C5-C6 -101°	0.00
2	C2-C3-C4-C5 98°; C3-C4-C5-C6 -5°	0.08
3	C2-C3-C4-C5 8°; C3-C4-C5-C6 104°	0.64

## C=C(C)C[C@](O)(Br)OC

conformer	shape	relative energy (kcal/mol)
1	C1-C2-C4-C5 -125°; C2-C4-C5-O6 -74°; C4-C5-O6-H17 173°; C4-C5-O8-C9 53°	0.00
2	C1-C2-C4-C5 94°; C2-C4-C5-O6 -56°; C4-C5-O6-H17 35°; C4-C5-O8-C9 -175°	0.10
3	C1-C2-C4-C5 123°; C2-C4-C5-O6 68°; C4-C5-O6-H17 -156°; C4-C5-O8-C9 -171°	1.23
4	C1-C2-C4-C5 -118°; C2-C4-C5-O6 175°; C4-C5-O6-H17 -151°; C4-C5-O8-C9 -171°	1.27
5	C1-C2-C4-C5 113°; C2-C4-C5-O6 -54°; C4-C5-O6-H17 -154°; C4-C5-O8-C9 -171°	1.28

## c1ccc2nc(CSC3CCCC3)ccc2c1

conformer	shape	relative energy (kcal/mol)
1	N5-C6-C7-S8 -111°; C6-C7-S8-C9 57°; C7-S8-C9-C10 62°	0.00
2	N5-C6-C7-S8 -111°; C6-C7-S8-C9 58°; C7-S8-C9-C10 178°	0.08
3	N5-C6-C7-S8 -106°; C6-C7-S8-C9 58°; C7-S8-C9-C10 67°	0.38
4	N5-C6-C7-S8 -107°; C6-C7-S8-C9 64°; C7-S8-C9-C10 72°	0.51
5	N5-C6-C7-S8 -110°; C6-C7-S8-C9 63°; C7-S8-C9-C10 -79°	0.68

## O=C(O)CC1C=CNC=C1

conformer	shape	relative energy (kcal/mol)
1	O1-C2-O3-H11 1°; O1-C2-C4-C5 11°; C2-C4-C5-C6 -172°	0.00
2	O1-C2-O3-H11 -1°; O1-C2-C4-C5 -126°; C2-C4-C5-C6 180°	0.84
3	O1-C2-O3-H11 2°; O1-C2-C4-C5 -86°; C2-C4-C5-C6 62°	1.99
4	O1-C2-O3-H11 -179°; O1-C2-C4-C5 12°; C2-C4-C5-C6 66°	4.42
5	O1-C2-O3-H11 174°; O1-C2-C4-C5 -103°; C2-C4-C5-C6 -62°	4.51

## CC(=O)C[C@@H]1CC[C@H](CC(=O)O)CC1

conformer	shape	relative energy (kcal/mol)
1	C1-C2-C4-C5 -167°; C2-C4-C5-C6 -167°; C7-C8-C9-C10 69°; C8-C9-C10-O11 19°; C9-C10-O12-H28 -178°; C4 on C5 equatorial; C9 on C8 axial	0.00
2	C1-C2-C4-C5 -167°; C2-C4-C5-C6 -167°; C7-C8-C9-C10 -179°; C8-C9-C10-O11 113°; C9-C10-O12-H28 179°; C4 on C5 equatorial; C9 on C8 axial	0.16
3	C1-C2-C4-C5 -58°; C2-C4-C5-C6 -58°; C7-C8-C9-C10 58°; C8-C9-C10-O11 -111°; C9-C10-O12-H28 -179°; C4 on C5 equatorial; C9 on C8 axial	1.22
4	C1-C2-C4-C5 91°; C2-C4-C5-C6 62°; C7-C8-C9-C10 -56°; C8-C9-C10-O11 -85°; C9-C10-O12-H28 -177°; C4 on C5 equatorial; C9 on C8 axial	4.40
5	C1-C2-C4-C5 -171°; C2-C4-C5-C6 -167°; C7-C8-C9-C10 62°; C8-C9-C10-O11 -112°; C9-C10-O12-H28 -179°	4.77